Computed positions (Å), a molecule relaxed and distorted. Atoms in the order of the SMILES, hydrogens last

CC(=O)Oc1ccc(B(O)O)[nH]1

0.50 eV higher:
Positions:
C1 -2.58 2.05 -2.25
C2 -1.86 1.15 -1.25
O3 -2.41 0.41 -0.49
O4 -0.53 1.29 -1.43
C5 0.35 0.55 -0.68
C6 1.69 0.64 -0.77
C7 2.22 -0.20 0.20
C8 1.20 -0.78 0.86
B9 1.13 -1.81 2.05
O10 -0.11 -2.16 2.52
O11 2.34 -2.28 2.51
N12 0.02 -0.28 0.35
H13 -2.30 3.15 -2.12
H14 -2.23 1.87 -3.31
H15 -3.65 1.93 -2.15
H16 2.25 1.25 -1.52
H17 3.26 -0.41 0.40
H18 -0.11 -2.77 3.18
H19 2.26 -2.92 3.24
H20 -0.89 -0.49 0.57

Relaxed:
Positions:
C1 -2.58 2.05 -2.26
C2 -1.87 1.16 -1.29
O3 -2.41 0.44 -0.48
O4 -0.54 1.27 -1.44
C5 0.35 0.57 -0.67
C6 1.72 0.64 -0.79
C7 2.24 -0.23 0.19
C8 1.18 -0.80 0.88
B9 1.14 -1.81 2.03
O10 -0.10 -2.17 2.50
O11 2.32 -2.28 2.54
N12 0.02 -0.29 0.32
H13 -2.32 3.09 -2.05
H14 -2.25 1.83 -3.27
H15 -3.65 1.91 -2.16
H16 2.26 1.25 -1.50
H17 3.28 -0.43 0.39
H18 -0.11 -2.80 3.22
H19 2.24 -2.90 3.26
H20 -0.92 -0.50 0.59